# Calculated vibrations (isolated molecules, harmonic)

## COCOC(=O)n1cc(Br)nn1, C5H6BrN3O3

Vibrational wavenumbers, cm⁻¹: 33, 38, 71, 100, 130, 134, 195, 237, 264, 280, 322, 434, 479, 515, 610, 627, 702, 781, 822, 823, 943, 968, 982, 1017, 1081, 1137, 1188, 1210, 1213, 1239, 1246, 1278, 1335, 1348, 1436, 1473, 1483, 1503, 1516, 1521, 1549, 1834, 3028, 3072, 3105, 3168, 3176, 3311
Zero-point energy: 328.7 kJ/mol
Entropy at 298.15 K (vibrations below 60 cm^-1 counted as 60): 460.5 J/(mol K)
Rotational constants (GHz): 2.537, 0.234, 0.223

## COCOC(=O)n1cc(NS(=O)(=O)[C@H]2CCN2)nn1, C8H13N5O5S

Vibrational wavenumbers, cm⁻¹: 15, 23, 43, 53, 63, 79, 83, 105, 116, 132, 164, 187, 200, 241, 258, 283, 312, 332, 359, 384, 421, 442, 492, 536, 543, 588, 614, 646, 687, 712, 781, 785, 788, 804, 832, 864, 887, 926, 944, 954, 972, 982, 1010, 1032, 1048, 1072, 1107, 1126, 1134, 1142, 1186, 1198, 1220, 1221, 1234, 1248, 1260, 1266, 1270, 1304, 1319, 1320, 1334, 1344, 1395, 1404, 1433, 1458, 1482, 1490, 1498, 1501, 1520, 1526, 1532, 1633, 1822, 3027, 3041, 3047, 3061, 3107, 3109, 3118, 3159, 3169, 3176, 3312, 3532, 3537
Zero-point energy: 640.7 kJ/mol
Entropy at 298.15 K (vibrations below 60 cm^-1 counted as 60): 592.9 J/(mol K)
Rotational constants (GHz): 0.787, 0.149, 0.135

## COCO[C@](F)(Nc1cnn[nH]1)n1nnc(C#N)n1, C7H8FN9O2

Vibrational wavenumbers, cm⁻¹: 30, 43, 54, 57, 90, 98, 111, 126, 136, 167, 184, 201, 251, 289, 318, 327, 380, 415, 434, 482, 500, 548, 588, 620, 643, 672, 696, 702, 733, 756, 766, 782, 840, 869, 955, 988, 995, 1019, 1058, 1083, 1101, 1105, 1119, 1141, 1156, 1188, 1204, 1215, 1233, 1241, 1266, 1309, 1332, 1357, 1359, 1387, 1411, 1433, 1458, 1486, 1501, 1502, 1514, 1521, 1536, 1637, 2313, 3039, 3076, 3119, 3160, 3169, 3280, 3530, 3557
Zero-point energy: 496.2 kJ/mol
Entropy at 298.15 K (vibrations below 60 cm^-1 counted as 60): 554.7 J/(mol K)
Rotational constants (GHz): 0.687, 0.238, 0.193